## Calculated effects of one substituent (isolated molecules, 298.15 K, machine-learned potential, ±0.5 kcal/mol)

### Bond dissociation enthalpy

| substituent | molecule | product | bond dissociation enthalpy (kcal/mol) |
| --- | --- | --- | --- |
| tert-butyl | CC(=O)Nc1ccc2cc(C(C)(C)C)oc2c1 | CC(=O)Nc1[c]cc2cc(C(C)(C)C)oc2c1 + [H] | 113.3 |
| methyl | CC(=O)Nc1ccc2cc(C)oc2c1 | CC(=O)Nc1[c]cc2cc(C)oc2c1 + [H] | 113.4 |
| bromo | CC(=O)Nc1ccc2cc(Br)oc2c1 | CC(=O)Nc1[c]cc2cc(Br)oc2c1 + [H] | 113.5 |
| acetyl | CC(=O)Nc1ccc2cc(C(C)=O)oc2c1 | CC(=O)Nc1[c]cc2cc(C(C)=O)oc2c1 + [H] | 113.5 |
| carbamoyl | CC(=O)Nc1ccc2cc(C(N)=O)oc2c1 | CC(=O)Nc1[c]cc2cc(C(N)=O)oc2c1 + [H] | 113.6 |
| carboxy | CC(=O)Nc1ccc2cc(C(=O)O)oc2c1 | CC(=O)Nc1[c]cc2cc(C(=O)O)oc2c1 + [H] | 113.6 |
| methylsulfonyl | CC(=O)Nc1ccc2cc(S(C)(=O)=O)oc2c1 | CC(=O)Nc1[c]cc2cc(S(C)(=O)=O)oc2c1 + [H] | 113.7 |
| nitro | CC(=O)Nc1ccc2cc([N+](=O)[O-])oc2c1 | CC(=O)Nc1[c]cc2cc([N+](=O)[O-])oc2c1 + [H] | 113.7 |

| substituent | molecule | product | bond dissociation enthalpy (kcal/mol) |
| --- | --- | --- | --- |
| fluoro | C#CCNC(=O)OCF | C#CCN[C]=O + [O]CF | 94.7 |
| methylthio | C#CCNC(=O)OCSC | C#CCN[C]=O + CSC[O] | 96.8 |
| carbamoyl | C#CCNC(=O)OCC(N)=O | C#CCN[C]=O + NC(=O)C[O] | 97.7 |
| amino | C#CCNC(=O)OCN | C#CCN[C]=O + NC[O] | 98.6 |
| ethynyl | C#CCNC(=O)OCC#C | C#CCN[C]=O + C#CC[O] | 99.1 |
| trifluoromethyl | C#CCNC(=O)OCC(F)(F)F | C#CCN[C]=O + [O]CC(F)(F)F | 99.3 |
| carboxy | C#CCNC(=O)OCC(=O)O | C#CCN[C]=O + [O]CC(=O)O | 100.5 |
| methoxycarbonyl | C#CCNC(=O)OCC(=O)OC | C#CCN[C]=O + COC(=O)C[O] | 101.3 |

### Proton affinity

| substituent | molecule | product | proton affinity (kcal/mol) |
| --- | --- | --- | --- |
| formyl | COC(=O)CC(O)CC=O | COC(=O)CC([OH2+])CC=O | 210.4 |
| carboxy | COC(=O)CC(O)CC(=O)O | COC(=O)CC([OH2+])CC(=O)O | 211.5 |
| acetyl | COC(=O)CC(O)CC(C)=O | COC(=O)CC([OH2+])CC(C)=O | 214.8 |
| hydroxymethyl | COC(=O)CC(O)CCO | COC(=O)CC([OH2+])CCO | 215.0 |
| acetoxy | COC(=O)CC(O)COC(C)=O | COC(=O)CC([OH2+])COC(C)=O | 215.1 |
| amino | COC(=O)CC(O)CN | COC(=O)CC([OH2+])CN | 215.2 |
| methoxycarbonyl | COC(=O)CC(O)CC(=O)OC | COC(=O)CC([OH2+])CC(=O)OC | 215.4 |